# Bonds broken and formed, calculated (gas phase, 298.15 K, bond dissociation enthalpies in kJ/mol, ±2 kJ/mol)

CC1CC(S(C)(=O)=O)OC1=O + chloromethane, CCl -> methane, C + CC1CC(Cl)(S(C)(=O)=O)OC1=O: ΔH -14.6 kJ/mol
  broken: H-C in CC1CC(S(C)(=O)=O)OC1=O 414.0, C-Cl in chloromethane, CCl 349.7
  formed: H-C in methane, C 438.0, C-Cl in CC1CC(Cl)(S(C)(=O)=O)OC1=O 340.3

CCC1CC(C#N)OC1=O + hydrogen chloride, Cl -> CCC1CC(Cl)OC1=O + hydrogen cyanide, C#N: ΔH 25.9 kJ/mol
  broken: C-C in CCC1CC(C#N)OC1=O 472.8, Cl-H in hydrogen chloride, Cl 431.1
  formed: C-Cl in CCC1CC(Cl)OC1=O 349.7, C-H in hydrogen cyanide, C#N 528.3

CCC1CC(C(=O)O)OC1=O + bromine, BrBr -> hydrogen bromide, Br + CC(Br)C1CC(C(=O)O)OC1=O: ΔH -53.9 kJ/mol
  broken: H-C in CCC1CC(C(=O)O)OC1=O 412.5, Br-Br in bromine, BrBr 192.5
  formed: H-Br in hydrogen bromide, Br 364.7, C-Br in CC(Br)C1CC(C(=O)O)OC1=O 294.2

CCC1CC(C(=O)OC)C(=O)O1 + hydrogen sulfide, S -> methanethiol, CS + COC(=O)C1CC(C)OC1=O: ΔH 19.8 kJ/mol
  broken: C-C in CCC1CC(C(=O)OC)C(=O)O1 382.5, S-H in hydrogen sulfide, S 380.5
  formed: C-S in methanethiol, CS 311.1, C-H in COC(=O)C1CC(C)OC1=O 432.1

CCC1CC(C(C)(C)C)C(=O)O1 + chloromethane, CCl -> neopentane, CC(C)(C)C + CCC1CC(Cl)C(=O)O1: ΔH 6.7 kJ/mol
  broken: C-C in CCC1CC(C(C)(C)C)C(=O)O1 342.0, C-Cl in chloromethane, CCl 349.7
  formed: C-C in neopentane, CC(C)(C)C 366.4, C-Cl in CCC1CC(Cl)C(=O)O1 318.6

CCC1CC(C(C)(C)C)OC1=O + hydrogen chloride, Cl -> chloroethane, CCCl + CC(C)(C)C1CCC(=O)O1: ΔH 32.7 kJ/mol
  broken: C-C in CCC1CC(C(C)(C)C)OC1=O 353.4, Cl-H in hydrogen chloride, Cl 431.1
  formed: C-Cl in chloroethane, CCCl 354.2, C-H in CC(C)(C)C1CCC(=O)O1 397.6